Computed conformers (isolated molecules, atoms numbered as in the SMILES, hydrogens last, from a machine-learned potential, ±0.4 kJ/mol):

**C1CC[C@H]2CCC[C@@]23CCN[C@@H]3CC1**

conformer: shape | relative energy (kJ/mol)
1: differs in other angles | 0.00
2: differs in other angles | 14.10

**C1CC[C@H]2CCC[C@]23CSCC[C@@H]3CC1**

1: C7 on C8 axial; C4 on C8 equatorial; C14 on C13 axial | 0.00
2: differs in other angles | 22.27
3: differs in other angles | 30.61

**C1CC[C@H]2CCC[C@@]23OCN[C@H]3OC1**

1: differs in other angles | 0.00
2: differs in other angles | 1.78
3: differs in other angles | 7.13
4: differs in other angles | 10.29
5: differs in other angles | 28.09